A molecule relaxed and distorted, calculated positions (Å). Atoms in the order of the SMILES, hydrogens last

**O=C=C(CC(F)F)c1ccco1**

4.335 eV higher:
atom,x (Å),y (Å),z (Å)
O1,-2.663,2.210,0.213
C2,-1.800,1.360,-0.019
C3,-0.994,0.292,-0.211
C4,-1.404,-0.899,-0.382
C5,-1.280,-1.881,0.985
F6,-2.176,-1.414,1.882
F7,-1.663,-3.216,0.860
C8,0.372,0.740,-0.311
C9,1.614,-0.049,-0.465
C10,2.589,0.856,-0.444
C11,2.314,1.985,-0.194
O12,0.774,2.003,-0.180
H13,-2.490,-0.890,-0.576
H14,-1.076,-1.586,-1.092
H15,-0.236,-1.834,1.418
H16,1.540,-1.137,-0.699
H17,3.644,0.467,-0.662
H18,2.536,3.036,-0.138

Relaxed:
atom,x (Å),y (Å),z (Å)
O1,-2.651,2.167,0.177
C2,-1.859,1.339,0.002
C3,-0.976,0.377,-0.216
C4,-1.437,-1.052,-0.323
C5,-1.249,-1.803,0.973
F6,-2.121,-1.336,1.904
F7,-1.537,-3.117,0.779
C8,0.436,0.689,-0.291
C9,1.532,-0.086,-0.518
C10,2.658,0.801,-0.468
C11,2.163,2.032,-0.216
O12,0.802,1.985,-0.101
H13,-2.492,-1.114,-0.587
H14,-0.868,-1.559,-1.103
H15,-0.244,-1.729,1.387
H16,1.544,-1.145,-0.704
H17,3.695,0.547,-0.603
H18,2.607,3.002,-0.094